## Electron affinities of radicals, computed (gas phase, 298.15 K, ±0.7 kcal/mol)

radical	anion	electron affinity (kcal/mol)
CCN(C)C(=O)[CH]OC	CCN(C)C(=O)[CH-]OC	28.7
[C]#COCCC1COc2cc(CN)c(N)nc2C1	[C-]#COCCC1COc2cc(CN)c(N)nc2C1	62.2
C#COCCC1COc2cc(CN)c([NH])nc2C1	C#COCCC1COc2cc(CN)c([NH-])nc2C1	43.5